**Geometry, calculated (gas phase, Å, at the energy minimum)**

O=Cc1ccnc(CO)n1, C6H6N2O2:

Rotational constants (GHz): 3.692, 0.794, 0.656

16
C6H6N2O2
O 0.811 0.653 3.634
C 1.401 -0.508 1.071
O -1.201 -0.240 -3.059
H -1.578 1.420 -1.905
H 2.344 -1.582 -0.543
H -2.461 -0.031 -1.449
N 0.579 -0.711 -1.152
N -0.660 0.532 0.449
C 1.505 -0.978 -0.225
C 0.045 0.824 2.718
C -0.459 0.031 -0.773
C 0.274 0.256 1.355
C -1.499 0.334 -1.816
H 2.139 -0.709 1.831
H -0.360 -0.701 -2.952
H -0.881 1.412 2.816

O=Cc1ccnc(S)n1, C5H4N2OS:

Rotational constants (GHz): 3.242, 0.887, 0.696

13
C5H4N2OS
H -2.765 0.435 -1.088
C -2.396 0.297 -0.061
S 1.906 -0.043 -2.563
O -3.124 0.298 0.902
N 1.778 -0.225 0.091
H -0.859 -0.058 2.188
H 3.111 -0.227 -2.013
C 1.085 -0.225 1.231
C -0.291 -0.059 1.271
H 1.661 -0.363 2.136
C -0.917 0.109 0.044
N -0.255 0.115 -1.113
C 1.066 -0.054 -1.026

O=Cc1nccc([N+](=O)[O-])n1, C5H3N3O3:

Rotational constants (GHz): 2.603, 0.734, 0.572

14
C5H3N3O3
C 0.482 -1.178 -0.022
O 1.374 -3.392 -0.007
O -1.252 2.937 -0.824
H 0.159 0.233 2.867
N 0.036 -0.272 -0.895
C -0.379 0.855 -0.365
N 0.544 -1.045 1.302
H 0.862 -2.478 -1.740
H -0.728 2.079 1.371
O -0.899 1.597 -2.500
C 0.949 -2.466 -0.643
C 0.113 0.114 1.793
C -0.377 1.137 0.985
N -0.886 1.880 -1.322

O=[N+]([O-])c1ccnc(-c2ccccc2)n1, C10H7N3O2:

Rotational constants (GHz): 1.464, 0.350, 0.283

22
C10H7N3O2
O -3.154 0.647 3.648
N -1.163 1.281 -0.730
O -1.459 -0.710 3.671
H 3.157 -2.491 0.022
C 1.466 -1.179 0.062
H 3.822 -1.859 -2.276
C -0.470 0.381 -0.019
C 2.955 -1.404 -1.819
H 0.508 0.853 -2.475
C -2.638 1.492 1.139
C 0.717 -0.234 -0.643
H -2.781 2.545 -0.733
H -3.499 1.922 1.620
N -0.778 -0.005 1.228
N -2.171 0.120 3.146
H 2.498 -0.185 -3.526
H 1.167 -1.448 1.064
C 2.210 -0.463 -2.523
C 1.095 0.122 -1.939
C -1.835 0.555 1.757
C -2.230 1.821 -0.149
C 2.581 -1.760 -0.527

O=[N+]([O-])c1ccnc(C2CC2)n1, C7H7N3O2:

Rotational constants (GHz): 1.644, 0.718, 0.520

19
C7H7N3O2
O 2.672 2.937 -0.203
H 0.698 -2.209 -0.958
H 0.526 -1.953 1.492
N 0.589 0.195 0.043
H -2.182 -1.658 0.026
N -1.692 0.810 -0.226
C 0.905 1.458 -0.084
C -0.312 -2.408 0.986
H -2.108 2.805 -0.496
H 0.325 3.513 -0.390
C -0.208 -2.563 -0.490
H -0.689 -3.407 -0.958
O 3.122 0.871 0.290
C -1.117 -1.499 0.085
C 0.011 2.489 -0.288
C -0.720 -0.091 -0.039
H -0.866 -3.144 1.547
C -1.316 2.082 -0.347
N 2.362 1.773 0.010

O=[N+]([O-])c1nccc(CO)n1, C5H5N3O3:

Rotational constants (GHz): 1.845, 0.879, 0.619

16
C5H5N3O3
N 0.742 0.189 0.088
N 2.136 0.106 -1.819
H -2.520 -0.533 0.361
C -1.341 -0.655 -1.436
C -0.457 0.042 0.651
O 2.164 0.618 -2.923
H -1.034 -0.455 2.632
H -2.137 -1.008 -2.076
C -1.551 -0.396 -0.095
N -0.145 -0.482 -2.020
C -0.555 0.379 2.114
C 0.795 -0.079 -1.203
O 3.091 -0.272 -1.164
H 1.339 0.659 1.981
H -1.216 1.247 2.215
O 0.689 0.642 2.694